Calculated enthalpies of isomers (gas phase, 298.15 K)

C17H37NO2Si2 (±0.014 eV):

isomer,ΔH relative to the lowest isomer listed (eV)
CO[C@@H](CO[C@H]1CCNC1)[Si@@](C)(C[Si](C)(C)C)C1CCCC1,0.000
CO[C@@H](CO[C@@H]1CCNC1)[Si@](C)(C[Si](C)(C)C)C1CCCC1,0.013
CO[C@@H](CO[C@H]1CCNC1)[Si@](C)(C[Si](C)(C)C)C1CCCC1,0.037
CO[C@@H](CO[C@@H]1CCNC1)[Si@@](C)(C[Si](C)(C)C)C1CCCC1,0.042

C13H14N6O4S (±0.04 eV):

isomer,ΔH relative to the lowest isomer listed (eV)
CC[C@@]1(C(=O)O)N[C@@H]2Sc3cc(OCc4nnc[nH]4)nnc3[C@@H]2O1,0.000
NS(=O)(=O)c1nnc(/N=C/c2ccncc2C(=O)NC2CCC2)o1,1.119
CC(=O)O/N=C/ON[C@@H]1Cc2cncc(Cc3nc(N)ns3)c2O1,1.470
C=CNc1nc([C@@H](c2nnno2)[C@H](CO)CSc2ccoc2)no1,3.285
C#Cc1cc([C@@H](CCO)Sc2nnc(NO)[nH]2)nc(C)c1[N+](=O)[O-],5.378

C4H9ClN2O (±0.016 eV):

isomer,ΔH relative to the lowest isomer listed (eV)
NC(=O)C[C@@H](N)CCl,0.000
NC[C@@H](Cl)CC(N)=O,0.039
CN(CCl)C(=O)CN,0.651
CC(C)NC(=O)NCl,0.991
CN(C)C/C(Cl)=N/O,2.854
ON1CCN(Cl)CC1,3.451

C6H10N2O2 (±0.02 eV):

isomer,ΔH relative to the lowest isomer listed (eV)
CCn1c(O)cnc1CO,0.000
C#CC[C@@](N)(O)NC(C)=O,0.448
C=C[C@@H](O/C=C\N)C(N)=O,0.584

C16H29N3S (±0.013 eV):

isomer,ΔH relative to the lowest isomer listed (eV)
C1C[C@@H]2CNC[C@@H]2[C@H](CS[C@H]2CC[C@@H]3NCC[C@@H]32)CN1,0.000
C1C[C@@H]2CNC[C@@H]2[C@H](CS[C@@H]2CC[C@H]3NCC[C@H]32)CN1,0.001
C1C[C@@H]2CNC[C@H]2[C@@H](CS[C@@H]2CC[C@H]3NCC[C@@H]32)CN1,0.425
C1C[C@@H]2CNC[C@@H]2[C@@H](CS[C@@H]2CC[C@@H]3NCC[C@H]32)CN1,0.467

C8H10O2S (±0.009 eV):

isomer,ΔH relative to the lowest isomer listed (eV)
C#CCC(=C)/C=C/S(C)(=O)=O,0.000
C#CCC(=C)/C=C\S(C)(=O)=O,0.264